Bond lengths and angles, calculated (isolated molecules, atoms numbered as in the SMILES, hydrogens last)

N#C[C@](N)(CO)CS

{"bond": "N1#C2", "length_angstrom": 1.157}
{"bond": "C2-C3", "length_angstrom": 1.479}
{"bond": "C3-N4", "length_angstrom": 1.462}
{"bond": "C3-C5", "length_angstrom": 1.536}
{"bond": "C5-O6", "length_angstrom": 1.404}
{"bond": "C3-C7", "length_angstrom": 1.533}
{"bond": "C7-S8", "length_angstrom": 1.804}

{"angle": "N1-C2-C3", "value_degrees": 178.4}
{"angle": "C2-C3-N4", "value_degrees": 112.1}
{"angle": "C2-C3-C5", "value_degrees": 108.8}
{"angle": "C2-C3-C7", "value_degrees": 109.6}
{"angle": "N4-C3-C5", "value_degrees": 106.9}
{"angle": "N4-C3-C7", "value_degrees": 107.7}
{"angle": "C5-C3-C7", "value_degrees": 111.7}
{"angle": "C3-C5-O6", "value_degrees": 110.4}
{"angle": "C3-C7-S8", "value_degrees": 115.0}

N#C[C@](N)(CO)C[N+](=O)[O-]

{"bond": "N1#C2", "length_angstrom": 1.157}
{"bond": "C2-C3", "length_angstrom": 1.479}
{"bond": "C3-N4", "length_angstrom": 1.456}
{"bond": "C3-C5", "length_angstrom": 1.541}
{"bond": "C5-O6", "length_angstrom": 1.402}
{"bond": "C3-C7", "length_angstrom": 1.528}
{"bond": "C7-N8", "length_angstrom": 1.495}
{"bond": "N8=O9", "length_angstrom": 1.225}
{"bond": "N8-O10", "length_angstrom": 1.216}

{"angle": "N1-C2-C3", "value_degrees": 178.0}
{"angle": "C2-C3-N4", "value_degrees": 113.6}
{"angle": "C2-C3-C5", "value_degrees": 108.1}
{"angle": "C2-C3-C7", "value_degrees": 109.8}
{"angle": "N4-C3-C5", "value_degrees": 106.8}
{"angle": "N4-C3-C7", "value_degrees": 110.8}
{"angle": "C5-C3-C7", "value_degrees": 107.6}
{"angle": "C3-C5-O6", "value_degrees": 110.2}
{"angle": "C3-C7-N8", "value_degrees": 113.3}
{"angle": "C7-N8-O9", "value_degrees": 117.6}
{"angle": "C7-N8-O10", "value_degrees": 117.2}
{"angle": "O9-N8-O10", "value_degrees": 125.3}

N#C[C@](N)(CO)Cc1ccc(C(F)(F)F)cc1

{"bond": "N1#C2", "length_angstrom": 1.157}
{"bond": "C2-C3", "length_angstrom": 1.480}
{"bond": "C3-N4", "length_angstrom": 1.459}
{"bond": "C3-C5", "length_angstrom": 1.539}
{"bond": "C5-O6", "length_angstrom": 1.403}
{"bond": "C3-C7", "length_angstrom": 1.540}
{"bond": "C7-C8", "length_angstrom": 1.503}
{"bond": "C8:C9", "length_angstrom": 1.395}
{"bond": "C9:C10", "length_angstrom": 1.389}
{"bond": "C10:C11", "length_angstrom": 1.390}
{"bond": "C11-C12", "length_angstrom": 1.500}
{"bond": "C12-F13", "length_angstrom": 1.339}
{"bond": "C12-F14", "length_angstrom": 1.341}
{"bond": "C12-F15", "length_angstrom": 1.335}
{"bond": "C11:C16", "length_angstrom": 1.391}
{"bond": "C16:C17", "length_angstrom": 1.388}
{"bond": "C17:C8", "length_angstrom": 1.396}

{"angle": "N1-C2-C3", "value_degrees": 178.8}
{"angle": "C2-C3-N4", "value_degrees": 112.5}
{"angle": "C2-C3-C5", "value_degrees": 107.7}
{"angle": "C2-C3-C7", "value_degrees": 109.6}
{"angle": "N4-C3-C5", "value_degrees": 106.9}
{"angle": "N4-C3-C7", "value_degrees": 109.9}
{"angle": "C5-C3-C7", "value_degrees": 110.1}
{"angle": "C3-C5-O6", "value_degrees": 110.8}
{"angle": "C3-C7-C8", "value_degrees": 113.5}
{"angle": "C7-C8-C9", "value_degrees": 120.9}
{"angle": "C7-C8-C17", "value_degrees": 120.3}
{"angle": "C9-C8-C17", "value_degrees": 118.8}
{"angle": "C8-C9-C10", "value_degrees": 120.7}
{"angle": "C9-C10-C11", "value_degrees": 119.7}

N#C[C@](N)(CO)Oc1ccccc1

{"bond": "N1#C2", "length_angstrom": 1.156}
{"bond": "C2-C3", "length_angstrom": 1.481}
{"bond": "C3-N4", "length_angstrom": 1.420}
{"bond": "C3-C5", "length_angstrom": 1.530}
{"bond": "C5-O6", "length_angstrom": 1.408}
{"bond": "C3-O7", "length_angstrom": 1.446}
{"bond": "O7-C8", "length_angstrom": 1.384}
{"bond": "C8:C9", "length_angstrom": 1.390}
{"bond": "C9:C10", "length_angstrom": 1.391}
{"bond": "C10:C11", "length_angstrom": 1.391}
{"bond": "C11:C12", "length_angstrom": 1.391}
{"bond": "C12:C13", "length_angstrom": 1.391}
{"bond": "C13:C8", "length_angstrom": 1.390}

{"angle": "N1-C2-C3", "value_degrees": 177.7}
{"angle": "C2-C3-N4", "value_degrees": 109.3}
{"angle": "C2-C3-C5", "value_degrees": 109.5}
{"angle": "C2-C3-O7", "value_degrees": 108.7}
{"angle": "N4-C3-C5", "value_degrees": 109.7}
{"angle": "N4-C3-O7", "value_degrees": 116.2}
{"angle": "C5-C3-O7", "value_degrees": 103.2}
{"angle": "C3-C5-O6", "value_degrees": 109.8}
{"angle": "C3-O7-C8", "value_degrees": 115.9}
{"angle": "O7-C8-C9", "value_degrees": 119.1}
{"angle": "O7-C8-C13", "value_degrees": 120.0}
{"angle": "C9-C8-C13", "value_degrees": 120.9}
{"angle": "C8-C9-C10", "value_degrees": 119.5}
{"angle": "C9-C10-C11", "value_degrees": 120.1}

N#C[C@](N)(COC(F)(F)F)C(N)=O

{"bond": "N1#C2", "length_angstrom": 1.156}
{"bond": "C2-C3", "length_angstrom": 1.470}
{"bond": "C3-N4", "length_angstrom": 1.459}
{"bond": "C3-C5", "length_angstrom": 1.529}
{"bond": "C5-O6", "length_angstrom": 1.432}
{"bond": "O6-C7", "length_angstrom": 1.344}
{"bond": "C7-F8", "length_angstrom": 1.330}
{"bond": "C7-F9", "length_angstrom": 1.338}
{"bond": "C7-F10", "length_angstrom": 1.319}
{"bond": "C3-C11", "length_angstrom": 1.557}
{"bond": "C11-N12", "length_angstrom": 1.342}
{"bond": "C11=O13", "length_angstrom": 1.211}

{"angle": "N1-C2-C3", "value_degrees": 177.9}
{"angle": "C2-C3-N4", "value_degrees": 108.6}
{"angle": "C2-C3-C5", "value_degrees": 107.5}
{"angle": "C2-C3-C11", "value_degrees": 107.0}
{"angle": "N4-C3-C5", "value_degrees": 114.3}
{"angle": "N4-C3-C11", "value_degrees": 111.2}
{"angle": "C5-C3-C11", "value_degrees": 107.9}
{"angle": "C3-C5-O6", "value_degrees": 104.8}
{"angle": "C5-O6-C7", "value_degrees": 115.1}
{"angle": "O6-C7-F8", "value_degrees": 112.5}
{"angle": "O6-C7-F9", "value_degrees": 111.9}
{"angle": "O6-C7-F10", "value_degrees": 108.0}
{"angle": "F8-C7-F9", "value_degrees": 106.9}
{"angle": "F8-C7-F10", "value_degrees": 108.8}

N#C[C@](N)(COc1ccccc1)CC(=O)O

{"bond": "N1#C2", "length_angstrom": 1.156}
{"bond": "C2-C3", "length_angstrom": 1.487}
{"bond": "C3-N4", "length_angstrom": 1.451}
{"bond": "C3-C5", "length_angstrom": 1.525}
{"bond": "C5-O6", "length_angstrom": 1.408}
{"bond": "O6-C7", "length_angstrom": 1.366}
{"bond": "C7:C8", "length_angstrom": 1.390}
{"bond": "C8:C9", "length_angstrom": 1.395}
{"bond": "C9:C10", "length_angstrom": 1.386}
{"bond": "C10:C11", "length_angstrom": 1.394}
{"bond": "C11:C12", "length_angstrom": 1.385}
{"bond": "C3-C13", "length_angstrom": 1.528}
{"bond": "C13-C14", "length_angstrom": 1.506}
{"bond": "C14=O15", "length_angstrom": 1.202}
{"bond": "C14-O16", "length_angstrom": 1.344}
{"bond": "C12:C7", "length_angstrom": 1.394}

{"angle": "N1-C2-C3", "value_degrees": 179.4}
{"angle": "C2-C3-N4", "value_degrees": 113.5}
{"angle": "C2-C3-C5", "value_degrees": 108.1}
{"angle": "C2-C3-C13", "value_degrees": 108.9}
{"angle": "N4-C3-C5", "value_degrees": 108.2}
{"angle": "N4-C3-C13", "value_degrees": 110.1}
{"angle": "C5-C3-C13", "value_degrees": 107.9}
{"angle": "C3-C5-O6", "value_degrees": 106.9}
{"angle": "C5-O6-C7", "value_degrees": 117.5}
{"angle": "O6-C7-C8", "value_degrees": 124.1}
{"angle": "O6-C7-C12", "value_degrees": 115.5}
{"angle": "C8-C7-C12", "value_degrees": 120.5}
{"angle": "C7-C8-C9", "value_degrees": 119.1}
{"angle": "C8-C9-C10", "value_degrees": 120.9}